Computed bonds broken and formed (isolated molecules, 298.15 K, bond dissociation enthalpies in kJ/mol, machine-learned potential, ±2 kJ/mol)

O=C1CC(=O)N(Br)C(=O)N1 + methane, C -> bromomethane, CBr + O=C1CC(=O)NC(=O)N1
Broken: Br-N in O=C1CC(=O)N(Br)C(=O)N1 253.7, C-H in methane, C 438.0
Formed: Br-C in bromomethane, CBr 293.5, N-H in O=C1CC(=O)NC(=O)N1 504.4
ΔH = 691.7 - 797.9 = -106.2 kJ/mol